Enthalpies of isomers (calculated, isolated molecules, 298.15 K, from a machine-learned potential, ±0.3 kcal/mol)

**C10H12OS**

isomer,enthalpy above the lowest of these (kcal/mol)
O[C@@H]1C=CCC[C@@H]1c1cccs1,0.9
O[C@@H]1C=CCC[C@H]1c1cccs1,0.0

**C16H29NO3Si**

isomer,enthalpy above the lowest of these (kcal/mol)
CO[C@@H]1C[C@@H]2C[C@@](C#N)(CCO)CCC[C@@]2([Si](C)(C)C)O1,4.6
CO[C@@H]1C[C@@H]2C[C@](C#N)(CCO)CCC[C@@]2([Si](C)(C)C)O1,4.7
CO[C@@H]1C[C@@H]2C[C@@](C#N)(CCO)CCC[C@]2([Si](C)(C)C)O1,2.8
CO[C@@H]1C[C@@H]2C[C@](C#N)(CCO)CCC[C@]2([Si](C)(C)C)O1,0.0

**C13H24N2**

isomer,enthalpy above the lowest of these (kcal/mol)
C=C[C@@H]1CC[C@@H](N(C)C)[C@H]2CCCN[C@@H]21,8.5
C=C[C@@H]1CC[C@@H](N(C)C)[C@@H]2CCCN[C@H]21,0.0
C=C[C@@H]1CC[C@@H](N(C)C)[C@@H]2CCCN[C@@H]21,2.0
C=C[C@@H]1CC[C@@H](N(C)C)[C@H]2CCCN[C@H]21,5.1

**C17H15F3O2**

isomer,enthalpy above the lowest of these (kcal/mol)
FC(F)(F)O/C(=C/OCCc1ccccc1)c1ccccc1,0.0
FC(F)(F)O/C(=C\OCCc1ccccc1)c1ccccc1,0.1

**C17H32F3N2OP**

isomer,enthalpy above the lowest of these (kcal/mol)
CP(C)C[C@@H]1CC[C@@H](C(F)(F)F)C[C@@H]1C[C@@H]1CCCNC[C@@H]1NO,0.2
CP(C)C[C@@H]1CC[C@@H](C(F)(F)F)C[C@H]1C[C@@H]1CCCNC[C@@H]1NO,0.0
CP(C)C[C@@H]1CC[C@@H](C(F)(F)F)C[C@H]1C[C@H]1CCCNC[C@H]1NO,0.3

**C9H9NO3**

isomer,enthalpy above the lowest of these (kcal/mol)
COC(=O)[C@@H]1O[C@H]1c1ccncc1,0.0
COC(=O)[C@@H]1O[C@@H]1c1ccncc1,1.0

**C13H16N2O**

isomer,enthalpy above the lowest of these (kcal/mol)
Nc1ccc(CC(=O)/N=C/C2CCC2)cc1,0.1
Nc1ccc(CC(=O)/N=C\C2CCC2)cc1,0.0

**C10H11NO2**

isomer,enthalpy above the lowest of these (kcal/mol)
Nc1ccc(CC(=O)/C=C/O)cc1,8.1
Nc1ccc(CC(=O)/C=C\O)cc1,0.0